Effects of one substituent (calculated, isolated molecules, 298.15 K, machine-learned potential, ±2 kJ/mol)

Bond dissociation enthalpy:

substituent	molecule	product	bond dissociation enthalpy (kJ/mol)
4-aminophenyl	C=C(C)C(=O)CCC(=O)c1ccc(N)cc1	C=C(C)C(=O)[CH]CC(=O)c1ccc(N)cc1 + [H]	387.6
carboxy	C=C(C)C(=O)CCC(=O)C(=O)O	C=C(C)C(=O)[CH]CC(=O)C(=O)O + [H]	390.1
H	C=C(C)C(=O)CCC=O	C=C(C)C(=O)[CH]CC=O + [H]	390.8
methoxy	C=C(C)C(=O)CCC(=O)OC	C=C(C)C(=O)[CH]CC(=O)OC + [H]	391.6
2-oxopropyl	C=C(C)C(=O)CCC(=O)CC(C)=O	C=C(C)C(=O)[CH]CC(=O)CC(C)=O + [H]	393.4
chloro	C=C(C)C(=O)CCC(=O)Cl	C=C(C)C(=O)[CH]CC(=O)Cl + [H]	393.9

Deprotonation enthalpy:

substituent	molecule	product	deprotonation enthalpy (kJ/mol)
nitro	COC(=O)CSC[N+](=O)[O-]	COC(=O)CS[CH-][N+](=O)[O-]	1427.7
formyl	COC(=O)CSCC=O	COC(=O)CS[CH-]C=O	1460.4
methylsulfonyl	COC(=O)CSCS(C)(=O)=O	COC(=O)CS[CH-]S(C)(=O)=O	1465.1
carboxy	COC(=O)CSCC(=O)O	COC(=O)CS[CH-]C(=O)O	1465.3
cyano	COC(=O)CSCC#N	COC(=O)CS[CH-]C#N	1467.6
acetyl	COC(=O)CSCC(C)=O	COC(=O)CS[CH-]C(C)=O	1467.9
methoxycarbonyl	COC(=O)CSCC(=O)OC	COC(=O)[CH-]SCC(=O)OC	1481.4
carbamoyl	COC(=O)CSCC(N)=O	COC(=O)CS[CH-]C(N)=O	1491.7

Proton affinity:

substituent	molecule	product	proton affinity (kJ/mol)
cyano	N#CC(N)C(=O)NCC1CCC1	N#CC([NH3+])C(=O)NCC1CCC1	881.0
phenoxy	NC(Oc1ccccc1)C(=O)NCC1CCC1	[NH3+]C(Oc1ccccc1)C(=O)NCC1CCC1	925.5
H	NCC(=O)NCC1CCC1	[NH3+]CC(=O)NCC1CCC1	932.0
dimethylphosphino	CP(C)C(N)C(=O)NCC1CCC1	CP(C)C([NH3+])C(=O)NCC1CCC1	944.2
propynyl	CC#CC(N)C(=O)NCC1CCC1	CC#CC([NH3+])C(=O)NCC1CCC1	950.9
4-aminophenyl	Nc1ccc(C(N)C(=O)NCC2CCC2)cc1	Nc1ccc(C([NH3+])C(=O)NCC2CCC2)cc1	977.4